## Conformers of CS(=O)(=O)CNC(=O)C[SiH3], calculated (isolated molecules, atoms numbered as in the SMILES, hydrogens last, machine-learned potential, ±0.1 kcal/mol)

| conformer | shape | energy above the lowest (kcal/mol) |
| --- | --- | --- |
| 1 | C1-S2-C5-N6 -70°; S2-C5-N6-C7 98°; C5-N6-C7-O8 5°; N6-C7-C9-Si10 110° | 0.00 |
| 2 | C1-S2-C5-N6 73°; S2-C5-N6-C7 -94°; C5-N6-C7-O8 -7°; N6-C7-C9-Si10 -85° | 0.04 |
| 3 | C1-S2-C5-N6 -71°; S2-C5-N6-C7 97°; C5-N6-C7-O8 4°; N6-C7-C9-Si10 -100° | 0.14 |